**Tautomeric equilibria, computed (isolated molecules, 298.15 K, from a machine-learned potential, ±0.6 kcal/mol)**

| tautomer A | tautomer B | ΔH (A to B) (kcal/mol) | ΔG (A to B) (kcal/mol) |
| --- | --- | --- | --- |
| OC=C1CCC(Cc2ccccc2)C1 | O=CC1CCC(Cc2ccccc2)C1 | -7.0 | -7.2 |
| C=C(C)C=C(S)OCCN | C=C(C)CC(=S)OCCN | -13.3 | -13.2 |
| C=C1C=Cc2ccc(-c3ccccc3)cc2N1 | Cc1ccc2ccc(-c3ccccc3)cc2n1 | -15.1 | -15.6 |